## Computed bond strengths (isolated molecules, 298.15 K, from a machine-learned potential, ±0.019 eV)

### O=CCC(=O)CC=O

| bond | radicals formed | bond dissociation enthalpy (eV) |
| --- | --- | --- |
| C-C | [CH]=O + [CH2]C(=O)CC=O | 3.326 |
| C-C | [CH2]C=O + O=[C]CC=O | 3.326 |
| C-H | O=[C]CC(=O)CC=O + [H] | 3.881 |
| C-H | O=C[CH]C(=O)CC=O + [H] | 3.915 |

### O=CCC(=O)CCO

| bond | radicals formed | bond dissociation enthalpy (eV) |
| --- | --- | --- |
| C-C | [CH]=O + [CH2]C(=O)CCO | 3.291 |
| C-C | [CH2]C=O + O=[C]CCO | 3.302 |
| C-C | O=[C]CC=O + [CH2]CO | 3.766 |
| C-C | [CH2]C(=O)CC=O + [CH2]O | 3.592 |
| C-O | [CH2]CC(=O)CC=O + [OH] | 4.162 |
| C-H | O=[C]CC(=O)CCO + [H] | 3.870 |
| C-H | O=C[CH]C(=O)CCO + [H] | 3.901 |
| C-H | O=CCC(=O)[CH]CO + [H] | 4.062 |
| C-H | O=CCC(=O)C[CH]O + [H] | 4.128 |
| O-H | [O]CCC(=O)CC=O + [H] | 4.666 |

### O=CCC(=O)CS

| bond | radicals formed | bond dissociation enthalpy (eV) |
| --- | --- | --- |
| C-C | [CH]=O + [CH2]C(=O)CS | 3.285 |
| C-C | [CH2]C=O + O=[C]CS | 3.265 |
| C-C | O=[C]CC=O + [CH2]S | 3.354 |
| C-S | [CH2]C(=O)CC=O + [SH] | 2.939 |
| C-H | O=[C]CC(=O)CS + [H] | 3.847 |
| C-H | O=C[CH]C(=O)CS + [H] | 3.881 |
| C-H | O=CCC(=O)[CH]S + [H] | 3.502 |
| S-H | O=CCC(=O)C[S] + [H] | 3.757 |

### O=NOCC(=O)CF

| bond | radicals formed | bond dissociation enthalpy (eV) |
| --- | --- | --- |
| N-O | [N]=O + [O]CC(=O)CF | 1.790 |
| C-O | [O]N=O + [CH2]C(=O)CF | 2.161 |
| C-C | [CH2]ON=O + O=[C]CF | 3.468 |
| C-C | O=[C]CON=O + [CH2]F | 3.611 |
| C-F | [CH2]C(=O)CON=O + [F] | 4.460 |
| C-H | O=NO[CH]C(=O)CF + [H] | 3.774 |
| C-H | O=NOCC(=O)[CH]F + [H] | 3.962 |

### C=C(C)CC(=O)F

| bond | radicals formed | bond dissociation enthalpy (eV) |
| --- | --- | --- |
| C-C | C=[C]CC(=O)F + [CH3] | 4.415 |
| C-C | C=[C]C + [CH2]C(=O)F | 4.091 |
| C-C | [CH2]C(=C)C + O=[C]F | 3.599 |
| C-F | C=C(C)C[C]=O + [F] | 5.253 |
| C-H | [CH]=C(C)CC(=O)F + [H] | 4.872 |
| C-H | [CH2]C(=C)CC(=O)F + [H] | 3.878 |
| C-H | C=C(C)[CH]C(=O)F + [H] | 3.598 |

### C=CCC(=O)F

| bond | radicals formed | bond dissociation enthalpy (eV) |
| --- | --- | --- |
| C-C | [CH]=C + [CH2]C(=O)F | 4.169 |
| C-C | [CH2]C=C + O=[C]F | 3.528 |
| C-F | C=CC[C]=O + [F] | 5.262 |
| C-H | [CH]=CCC(=O)F + [H] | 4.835 |
| C-H | C=[C]CC(=O)F + [H] | 4.777 |
| C-H | C=C[CH]C(=O)F + [H] | 3.535 |

### CCCC(=O)F

| bond | radicals formed | bond dissociation enthalpy (eV) |
| --- | --- | --- |
| C-C | [CH3] + [CH2]CC(=O)F | 3.906 |
| C-C | [CH2]C + [CH2]C(=O)F | 3.722 |
| C-C | [CH2]CC + O=[C]F | 4.212 |
| C-F | CCC[C]=O + [F] | 5.284 |
| C-H | [CH2]CCC(=O)F + [H] | 4.409 |
| C-H | C[CH]CC(=O)F + [H] | 4.321 |
| C-H | CC[CH]C(=O)F + [H] | 4.077 |

### CN(C)CC(=O)F

| bond | radicals formed | bond dissociation enthalpy (eV) |
| --- | --- | --- |
| C-N | [CH3] + C[N]CC(=O)F | 3.512 |
| C-N | C[N]C + [CH2]C(=O)F | 3.230 |
| C-C | [CH2]N(C)C + O=[C]F | 3.774 |
| C-F | CN(C)C[C]=O + [F] | 5.188 |
| C-H | [CH2]N(C)CC(=O)F + [H] | 4.041 |
| C-H | CN(C)[CH]C(=O)F + [H] | 3.430 |